Heats of reaction (computed, isolated molecules, 298.15 K, ±4 kJ/mol):

reaction: ΔH (kJ/mol) | Gibbs energy of reaction (kJ/mol)
- NS(=O)(=O)C1(OC(=O)C2CCN2)CCCCC1 + ClCl ⇌ NS(=O)(=O)C1(OC(=O)C2(Cl)CCN2)CCCCC1 + Cl: -137 | -134
- NS(=O)(=O)C1(OC(=O)C2CCN2)CCCCC1 + ClCl ⇌ NS(=O)(=O)C1(OC(=O)C2CCN2)CCCC(Cl)C1 + Cl: -131 | -129
- NS(=O)(=O)C12CCCC1NCC2 + ClCl ⇌ NS(=O)(=O)C12CCNC1CCC2Cl + Cl: -117 | -113
- NS(=O)(=O)C12CCCC1NCC2 + ClCl ⇌ NS(=O)(=O)C12CCCC1NCC2Cl + Cl: -112 | -107